Calculated forces (nN, ±0.014) and positions (pm), distorted molecules. Atoms in the order of the SMILES, hydrogens last

C[Si](C)(C)[C@H]1COC(=O)[C@H]1S

Energy above the relaxed shape: 486 zJ

{"atoms": ["C", "Si", "C", "C", "C", "C", "O", "C", "O", "C", "S", "H", "H", "H", "H", "H", "H", "H", "H", "H", "H", "H", "H", "H", "H"],
 "forces": [[-7.85, -3.623, -1.498], [-7.339, 4.067, 0.948], [7.662, -11.602, 7.959], [0.751, 4.703, -3.19], [6.654, -1.887, 0.143], [-12.461, 10.782, 2.774], [8.422, -9.091, -0.158], [6.067, -8.589, -1.755], [-4.927, 7.411, 0.697], [-5.121, -2.479, 4.668], [1.29, -0.956, -0.092], [5.831, 2.924, 0.733], [1.931, -1.408, 1.122], [1.027, 0.724, -1.204], [-7.017, 7.737, -4.063], [-0.101, 1.181, 0.009], [1.366, 2.236, -3.735], [2.153, -3.033, 2.309], [-1.227, -0.603, -0.566], [0.065, -0.713, -0.142], [-1.101, -0.305, -0.522], [-0.43, -0.787, -1.245], [1.17, 0.945, 0.043], [4.014, 1.104, -3.444], [-0.831, 1.263, 0.208]],
 "positions": [[-30.6, 262.7, 68.0], [-32.4, 96.5, -33.9], [-221.2, 49.9, -40.9], [18.8, 121.4, -204.6], [65.7, -23.9, 50.9], [34.8, -91.7, 180.0], [107.3, -191.2, 207.8], [162.5, -234.0, 93.1], [235.3, -339.9, 85.4], [121.3, -145.1, -25.4], [-18.4, -239.5, -104.5], [64.2, 293.2, 67.0], [-103.5, 335.2, 17.7], [-72.3, 236.9, 168.9], [-282.4, 112.8, -76.8], [-227.5, -46.3, -97.4], [-259.7, 8.3, 67.3], [-45.6, 207.5, -259.3], [123.8, 161.9, -201.7], [15.5, 36.6, -270.8], [161.5, 32.6, 74.4], [41.0, -18.1, 265.1], [-73.1, -127.4, 177.4], [195.8, -137.1, -92.3], [55.7, -354.5, -122.3]]}

Bond to hydrogen, length, relaxed length, force on H away from its neighbour:
C1–H12 99.6 109.1 6.439
C1–H13 114.5 109.0 -2.615
C1–H14 112.2 109.2 -1.631
C3–H15 94.8 109.1 11.200
C3–H16 111.7 108.9 -1.016
C3–H17 122.1 109.1 -4.501
C4–H18 120.6 109.0 -4.361
C4–H19 112.6 109.1 -1.376
C4–H20 107.6 109.1 0.647
C5–H21 113.7 109.7 -1.187
C6–H22 112.7 108.7 -1.478
C6–H23 113.7 109.0 -1.408
C10–H24 100.4 108.6 5.359
S11–H25 138.0 133.8 -1.526

CN(/C=C/S(C)(=O)=O)Cc1ccc(N)cc1

Energy above the relaxed shape: 287 zJ

{"atoms": ["C", "N", "C", "C", "S", "C", "O", "O", "C", "C", "C", "C", "C", "N", "C", "C", "H", "H", "H", "H", "H", "H", "H", "H", "H", "H", "H", "H", "H", "H", "H", "H"],
 "forces": [[0.024, -0.082, -0.023], [-0.112, 0.086, 0.108], [0.147, -0.003, -0.104], [0.272, -0.002, 0.388], [-2.868, -0.455, -0.854], [10.721, 6.646, -3.988], [-1.961, -0.033, -1.248], [0.496, -0.405, 0.347], [-0.013, -0.013, 0.01], [-0.065, 0.003, -0.02], [0.02, 0.002, 0.019], [-0.014, -0.001, -0.051], [0.039, 0.009, 0.027], [-0.058, 0.027, -0.009], [0.041, -0.001, -0.01], [0.031, -0.009, 0.011], [0.001, 0.0, -0.011], [-0.012, 0.025, -0.012], [-0.007, 0.01, 0.031], [0.02, 0.029, 0.009], [-0.011, 0.044, 0.039], [-4.826, -2.518, 1.196], [0.167, -4.72, 0.402], [-2.048, 1.387, 3.725], [-0.001, 0.011, 0.008], [0.022, -0.007, -0.006], [-0.007, -0.008, -0.011], [-0.008, 0.008, 0.038], [-0.003, -0.008, 0.003], [0.033, -0.022, -0.01], [-0.019, 0.002, 0.008], [-0.006, -0.003, -0.011]],
 "positions": [[132.3, -168.1, 1.1], [137.5, -28.9, 39.9], [82.2, 8.4, 157.2], [29.1, -73.5, 250.9], [-39.6, -2.8, 392.5], [46.1, -53.6, 529.2], [-161.0, -72.7, 423.5], [-40.8, 140.2, 376.7], [152.1, 69.3, -66.7], [39.5, 64.4, -166.8], [64.6, 43.2, -301.9], [-38.9, 37.1, -394.4], [-171.3, 51.8, -353.0], [-276.2, 39.4, -443.9], [-197.2, 72.6, -217.1], [-93.2, 78.9, -125.8], [29.5, -201.7, -14.7], [177.9, -229.6, 78.7], [187.7, -181.3, -91.5], [81.4, 114.9, 176.6], [17.9, -180.4, 241.2], [169.5, 8.8, 501.2], [85.8, -147.1, 530.6], [30.7, 0.8, 614.0], [158.3, 167.3, -19.4], [246.8, 51.5, -117.9], [166.7, 31.3, -336.0], [-17.2, 20.0, -499.1], [-252.0, 62.0, -538.9], [-361.4, 85.1, -415.8], [-299.4, 83.3, -183.2], [-115.9, 94.7, -21.0]]}

Bond to hydrogen, length, relaxed length, force on H away from its neighbour:
C1–H17 109.3 109.3 0.001
C1–H18 109.0 109.0 -0.028
C1–H19 108.7 108.7 -0.031
C3–H20 108.3 108.3 0.030
C4–H21 107.9 107.9 -0.046
C6–H22 141.1 108.6 -5.572
C6–H23 101.6 108.8 4.415
C6–H24 101.9 108.9 4.149
C9–H25 109.0 109.0 0.013
C9–H26 109.1 109.1 0.023
C11–H27 108.3 108.3 -0.002
C12–H28 108.3 108.3 -0.040
N14–H29 100.6 100.6 -0.005
N14–H30 100.7 100.7 -0.041
C15–H31 108.2 108.2 0.021
C16–H32 108.4 108.4 -0.010